# Deprotonation enthalpies (calculated, gas phase, 298.15 K, ±0.02 eV)

## CC(C)(C)CC=CC(=O)CC(N)=O

ion formed: atom; deprotonation enthalpy (eV)
CC(C)(C)CC=CC(=O)[CH-]C(N)=O: C; 14.701
CC(C)(C)CC=CC(=O)CC([NH-])=O: N; 15.238

## NCC1CCCC1[N+](=O)[O-]

NCC1CCC[C-]1[N+](=O)[O-]: C; 15.245
[NH-]CC1CCCC1[N+](=O)[O-]: N; 16.599

## CC(=O)c1ccc(N(C)C)nc1

[CH2-]C(=O)c1ccc(N(C)C)nc1: C; 15.770